Bonds broken and formed (calculated, isolated molecules, 298.15 K, bond dissociation enthalpies in kJ/mol, ±2 kJ/mol)

CC(=O)C1=NOCC1 + O (water) → CC(=O)O (acetic acid) + C1=NOCC1: ΔH -16 kJ/mol
  broken: C-C in CC(=O)C1=NOCC1 418, O-H in O (water) 496
  formed: C-O in CC(=O)O (acetic acid) 457, C-H in C1=NOCC1 473